## Conformers, calculated (isolated molecules, atoms numbered as in the SMILES, hydrogens last, from a machine-learned potential, ±0.4 kJ/mol)

### C[C@@H]1O[C@@H](OC(F)(F)F)Cc2nnccc21

conformer: shape | energy above the lowest (kJ/mol)
- 1: O3-C4-O5-C6 -76°; C4-O5-C6-F7 66° | 0.00
- 2: O3-C4-O5-C6 -171°; C4-O5-C6-F7 40° | 10.02
- 3: O3-C4-O5-C6 -94°; C4-O5-C6-F7 53° | 12.82

### C[C@@H]1O[C@H](OC(F)(F)F)Cc2nnccc21

- 1: O3-C4-O5-C6 87°; C4-O5-C6-F7 -178° | 0.00
- 2: O3-C4-O5-C6 90°; C4-O5-C6-F7 64° | 1.59
- 3: O3-C4-O5-C6 93°; C4-O5-C6-F7 -172° | 1.63
- 4: O3-C4-O5-C6 168°; C4-O5-C6-F7 -160° | 9.46

### C[C@@H]1O[C@](Sc2nnsn2)(C(F)(F)F)C[C@H]([Si](C)(C)C)[C@@]1(N)CO

- 1: O3-C4-S5-C6 -41°; C4-S5-C6-N7 71°; O3-C4-C11-F12 -59°; C15-C16-Si17-C18 -83°; C16-C21-N22-H41 -74°; C1 on C2 equatorial; S5 on C4 axial; C11 on C4 equatorial; Si17 on C16 equatorial; N22 on C21 axial; C23 on C21 equatorial | 0.00
- 2: O3-C4-S5-C6 167°; C4-S5-C6-N7 -73°; O3-C4-C11-F12 -64°; C15-C16-Si17-C18 37°; C16-C21-N22-H41 -85°; C1 on C2 equatorial; S5 on C4 axial; C11 on C4 equatorial; Si17 on C16 equatorial; N22 on C21 axial; C23 on C21 equatorial | 3.28
- 3: O3-C4-S5-C6 172°; C4-S5-C6-N7 129°; O3-C4-C11-F12 -65°; C15-C16-Si17-C18 -92°; C16-C21-N22-H41 -82°; C1 on C2 equatorial; S5 on C4 axial; C11 on C4 equatorial; Si17 on C16 equatorial; N22 on C21 axial; C23 on C21 equatorial; hydrogen bond O24-H···N22 2.10 Å | 3.90
- 4: O3-C4-S5-C6 109°; C4-S5-C6-N7 69°; O3-C4-C11-F12 64°; C15-C16-Si17-C18 32°; C16-C21-N22-H41 -75°; C1 on C2 equatorial; S5 on C4 axial; C11 on C4 equatorial; Si17 on C16 equatorial; N22 on C21 axial; C23 on C21 equatorial | 6.68
- 5: O3-C4-S5-C6 -43°; C4-S5-C6-N7 -120°; O3-C4-C11-F12 61°; C15-C16-Si17-C18 -78°; C16-C21-N22-H41 67°; C1 on C2 equatorial; S5 on C4 axial; C11 on C4 equatorial; Si17 on C16 equatorial; N22 on C21 axial; C23 on C21 equatorial | 7.72

### C[C@@H]1O[C@@H]1NC(=O)c1ccccc1

- 1: O3-C4-N5-C6 162°; C4-N5-C6-O7 7°; N5-C6-C8-C9 -18° | 0.00
- 2: O3-C4-N5-C6 174°; C4-N5-C6-O7 3°; N5-C6-C8-C9 -160° | 0.02
- 3: O3-C4-N5-C6 -178°; C4-N5-C6-O7 1°; N5-C6-C8-C9 22° | 0.10
- 4: O3-C4-N5-C6 108°; C4-N5-C6-O7 163°; N5-C6-C8-C9 -37° | 5.05
- 5: O3-C4-N5-C6 157°; C4-N5-C6-O7 -157°; N5-C6-C8-C9 -148° | 12.51